Molecules relaxed and distorted: calculated positions (Å); atoms in the order of the SMILES, hydrogens last

C=CO[C@H]([SiH3])/C=C\OC(F)(F)F:

8.008 eV higher:
21
positions
C -0.220 -2.471 1.233
C 1.041 -2.190 1.178
O 1.729 -1.112 0.802
C 1.160 -0.212 0.164
Si 2.649 0.874 -0.848
C 0.234 0.692 0.827
C -1.043 1.210 0.355
O -1.308 0.904 -0.983
C -2.708 1.187 -1.184
F -2.948 0.750 -2.481
F -3.574 0.608 -0.528
F -2.885 2.580 -1.307
H -0.476 -3.171 1.519
H -0.801 -1.791 0.365
H 1.575 -2.692 2.036
H 0.577 -0.877 -0.808
H 3.546 -0.056 -1.589
H 3.308 1.599 0.430
H 1.837 1.753 -1.774
H 0.526 1.120 1.662
H -1.547 1.716 0.874

Relaxed:
21
positions
C -0.249 -2.416 1.060
C 1.024 -2.139 1.342
O 1.772 -1.093 0.896
C 1.117 -0.168 0.025
Si 2.501 0.853 -0.773
C 0.174 0.715 0.777
C -0.980 1.169 0.305
O -1.388 0.786 -0.967
C -2.663 1.082 -1.285
F -2.891 0.642 -2.504
F -3.535 0.512 -0.452
F -2.897 2.395 -1.253
H -0.682 -3.302 1.492
H -0.870 -1.799 0.431
H 1.620 -2.768 1.988
H 0.583 -0.711 -0.761
H 3.422 -0.041 -1.495
H 3.221 1.582 0.287
H 1.879 1.810 -1.707
H 0.480 1.043 1.761
H -1.637 1.842 0.833

Cc1ccc(C[C@H](C)F)cc1:

0.431 eV higher:
24
positions
C -3.481 -0.728 -1.446
C -2.099 -0.632 -0.824
C -1.943 -0.569 0.547
C -0.685 -0.568 1.115
C 0.505 -0.589 0.305
C 1.866 -0.509 0.901
C 2.169 0.911 1.410
C 2.339 1.931 0.272
F 3.414 0.833 2.075
C 0.317 -0.623 -1.041
C -0.959 -0.646 -1.627
H -3.736 -1.726 -1.526
H -3.470 -0.281 -2.451
H -4.193 -0.229 -0.814
H -2.806 -0.586 1.177
H -0.542 -0.514 2.243
H 2.588 -0.807 0.264
H 1.903 -1.181 1.808
H 1.443 1.257 2.151
H 3.150 1.575 -0.409
H 2.622 2.874 0.698
H 1.419 2.027 -0.266
H 1.168 -0.633 -1.713
H -1.025 -0.694 -2.716

Relaxed:
24
positions
C -3.461 -0.715 -1.447
C -2.091 -0.638 -0.836
C -1.925 -0.589 0.548
C -0.657 -0.556 1.116
C 0.487 -0.569 0.318
C 1.853 -0.490 0.941
C 2.191 0.920 1.398
C 2.352 1.911 0.274
F 3.398 0.856 2.100
C 0.321 -0.615 -1.065
C -0.947 -0.649 -1.633
H -3.780 -1.753 -1.555
H -3.476 -0.261 -2.436
H -4.197 -0.207 -0.826
H -2.798 -0.578 1.188
H -0.556 -0.528 2.194
H 2.615 -0.815 0.231
H 1.909 -1.145 1.811
H 1.439 1.266 2.111
H 3.129 1.574 -0.412
H 2.631 2.885 0.669
H 1.418 2.010 -0.275
H 1.194 -0.625 -1.704
H -1.050 -0.687 -2.710